## Conformers, computed (isolated molecules, atoms numbered as in the SMILES, hydrogens last, from a machine-learned potential, ±0.004 eV)

### COC(=O)COC(=O)CCN

conformer: shape | energy above the lowest (eV)
- 1: C1-O2-C3-O4 1°; O2-C3-C5-O6 174°; C3-C5-O6-C7 -72°; C5-O6-C7-O8 -5°; O6-C7-C9-C10 -59°; hydrogen bond N11-H···O4 2.24 Å | 0.000
- 2: C1-O2-C3-O4 0°; O2-C3-C5-O6 -173°; C3-C5-O6-C7 71°; C5-O6-C7-O8 4°; O6-C7-C9-C10 102°; hydrogen bond N11-H···O4 2.25 Å | 0.009
- 3: C1-O2-C3-O4 0°; O2-C3-C5-O6 -176°; C3-C5-O6-C7 72°; C5-O6-C7-O8 7°; O6-C7-C9-C10 178° | 0.034
- 4: C1-O2-C3-O4 0°; O2-C3-C5-O6 -174°; C3-C5-O6-C7 72°; C5-O6-C7-O8 6°; O6-C7-C9-C10 -170° | 0.042
- 5: C1-O2-C3-O4 2°; O2-C3-C5-O6 4°; C3-C5-O6-C7 73°; C5-O6-C7-O8 7°; O6-C7-C9-C10 81° | 0.057

### COC(=O)COC(=O)CF

- 1: C1-O2-C3-O4 1°; O2-C3-C5-O6 175°; C3-C5-O6-C7 -72°; C5-O6-C7-O8 -7°; O6-C7-C9-F10 173° | 0.000
- 2: C1-O2-C3-O4 4°; O2-C3-C5-O6 12°; C3-C5-O6-C7 70°; C5-O6-C7-O8 3°; O6-C7-C9-F10 -178° | 0.038
- 3: C1-O2-C3-O4 0°; O2-C3-C5-O6 -180°; C3-C5-O6-C7 -180°; C5-O6-C7-O8 0°; O6-C7-C9-F10 180° | 0.090
- 4: C1-O2-C3-O4 0°; O2-C3-C5-O6 24°; C3-C5-O6-C7 -165°; C5-O6-C7-O8 0°; O6-C7-C9-F10 180° | 0.121
- 5: C1-O2-C3-O4 0°; O2-C3-C5-O6 179°; C3-C5-O6-C7 180°; C5-O6-C7-O8 0°; O6-C7-C9-F10 0° | 0.126

### COC(=O)COC(=O)CN(C)C

- 1: C1-O2-C3-O4 -1°; O2-C3-C5-O6 -174°; C3-C5-O6-C7 71°; C5-O6-C7-O8 5°; O6-C7-C9-N10 175° | 0.000
- 2: C1-O2-C3-O4 0°; O2-C3-C5-O6 -175°; C3-C5-O6-C7 74°; C5-O6-C7-O8 4°; O6-C7-C9-N10 37° | 0.002
- 3: C1-O2-C3-O4 1°; O2-C3-C5-O6 176°; C3-C5-O6-C7 -73°; C5-O6-C7-O8 -8°; O6-C7-C9-N10 171° | 0.009